## Computed tautomeric equilibria (gas phase, 298.15 K, ±0.04 eV)

tautomer A: tautomer B | ΔH (A to B) (eV) | ΔG (A to B) (eV) | B at equilibrium (%)
- N=C(O)C1SC(O)CCOC1(N)S(=O)(=O)c1nc(Br)n[nH]1: NC(=O)C1SC(O)CCOC1(N)S(=O)(=O)c1nnc(Br)[nH]1 | -0.567 | -0.565 | >99
- NC(O)=C1SC(O)CCOC1(N)S(=O)(=O)c1n[nH]c(Br)n1: NC(=O)C1SC(O)CCOC1(N)S(=O)(=O)c1nnc(Br)[nH]1 | -0.538 | -0.559 | >99
- NC(O)=C1SC(O)CCOC1(N)S(=O)(=O)c1nc(Br)n[nH]1: NC(=O)C1SC(O)CCOC1(N)S(=O)(=O)c1nnc(Br)[nH]1 | -0.440 | -0.456 | >99
- NC(=O)C1SC(O)CCOC1(N)S(=O)(=O)c1n[nH]c(Br)n1: NC(=O)C1SC(O)CCOC1(N)S(=O)(=O)c1nnc(Br)[nH]1 | 0.081 | 0.074 | 5